Computed conformers (isolated molecules, atoms numbered as in the SMILES, hydrogens last, machine-learned potential, ±0.004 eV)

O=C(CCc1ccccc1)O/N=C\O:

conformer  shape                                                                                           ΔE (eV)
1          O1-C2-C3-C4 73°; C2-C3-C4-C5 59°; C3-C4-C5-C6 73°; O1-C2-O11-N12 6°; C2-O11-N12-C13 -138°       0.000
2          O1-C2-C3-C4 0°; C2-C3-C4-C5 -180°; C3-C4-C5-C6 -88°; O1-C2-O11-N12 -179°; C2-O11-N12-C13 -179°  0.042
3          O1-C2-C3-C4 11°; C2-C3-C4-C5 75°; C3-C4-C5-C6 -102°; O1-C2-O11-N12 177°; C2-O11-N12-C13 178°    0.043
4          O1-C2-C3-C4 13°; C2-C3-C4-C5 75°; C3-C4-C5-C6 79°; O1-C2-O11-N12 177°; C2-O11-N12-C13 176°      0.043
5          O1-C2-C3-C4 43°; C2-C3-C4-C5 68°; C3-C4-C5-C6 -93°; O1-C2-O11-N12 6°; C2-O11-N12-C13 -163°      0.062

O=C(CCc1ccccc1)O/N=C/S:

conformer  shape                                                                                        ΔE (eV)
1          O1-C2-C3-C4 74°; C2-C3-C4-C5 57°; C3-C4-C5-C6 79°; O1-C2-O11-N12 0°; C2-O11-N12-C13 -134°    0.000
2          O1-C2-C3-C4 32°; C2-C3-C4-C5 70°; C3-C4-C5-C6 -96°; O1-C2-O11-N12 3°; C2-O11-N12-C13 -174°   0.014
3          O1-C2-C3-C4 30°; C2-C3-C4-C5 70°; C3-C4-C5-C6 85°; O1-C2-O11-N12 3°; C2-O11-N12-C13 -176°    0.014
4          O1-C2-C3-C4 46°; C2-C3-C4-C5 67°; C3-C4-C5-C6 -91°; O1-C2-O11-N12 4°; C2-O11-N12-C13 -166°   0.015
5          O1-C2-C3-C4 -42°; C2-C3-C4-C5 -68°; C3-C4-C5-C6 89°; O1-C2-O11-N12 -2°; C2-O11-N12-C13 174°  0.015

O=C(CCc1ccccc1)O/N=C/c1cccs1:

conformer  shape                                                                                           ΔE (eV)
1          O1-C2-C3-C4 -76°; C2-C3-C4-C5 -57°; C3-C4-C5-C6 93°; O1-C2-O11-N12 2°; C2-O11-N12-C13 143°      0.000
2          O1-C2-C3-C4 75°; C2-C3-C4-C5 58°; C3-C4-C5-C6 83°; O1-C2-O11-N12 0°; C2-O11-N12-C13 -143°       0.000
3          O1-C2-C3-C4 0°; C2-C3-C4-C5 178°; C3-C4-C5-C6 86°; O1-C2-O11-N12 179°; C2-O11-N12-C13 176°      0.012
4          O1-C2-C3-C4 -12°; C2-C3-C4-C5 -75°; C3-C4-C5-C6 98°; O1-C2-O11-N12 -176°; C2-O11-N12-C13 -179°  0.012
5          O1-C2-C3-C4 100°; C2-C3-C4-C5 -180°; C3-C4-C5-C6 90°; O1-C2-O11-N12 179°; C2-O11-N12-C13 -178°  0.015

O=C(CCc1ccccc1)O/N=C\c1cccs1:

conformer  shape                                                                                         ΔE (eV)
1          O1-C2-C3-C4 64°; C2-C3-C4-C5 67°; C3-C4-C5-C6 94°; O1-C2-O11-N12 5°; C2-O11-N12-C13 -155°     0.000
2          O1-C2-C3-C4 68°; C2-C3-C4-C5 65°; C3-C4-C5-C6 91°; O1-C2-O11-N12 7°; C2-O11-N12-C13 -157°     0.065
3          O1-C2-C3-C4 4°; C2-C3-C4-C5 -178°; C3-C4-C5-C6 -93°; O1-C2-O11-N12 2°; C2-O11-N12-C13 -178°   0.076
4          O1-C2-C3-C4 82°; C2-C3-C4-C5 66°; C3-C4-C5-C6 87°; O1-C2-O11-N12 179°; C2-O11-N12-C13 157°    0.090
5          O1-C2-C3-C4 0°; C2-C3-C4-C5 -180°; C3-C4-C5-C6 90°; O1-C2-O11-N12 -180°; C2-O11-N12-C13 180°  0.111

O=C(CCl)O/N=C/[C@@H]1CO1:

conformer  shape                                                                     ΔE (eV)
1          O1-C2-C3-Cl4 1°; O1-C2-O5-N6 179°; C2-O5-N6-C7 177°; N6-C7-C8-C9 -152°    0.000
2          O1-C2-C3-Cl4 113°; O1-C2-O5-N6 -3°; C2-O5-N6-C7 -178°; N6-C7-C8-C9 -150°  0.002
3          O1-C2-C3-Cl4 3°; O1-C2-O5-N6 1°; C2-O5-N6-C7 179°; N6-C7-C8-C9 -151°      0.006
4          O1-C2-C3-Cl4 -107°; O1-C2-O5-N6 5°; C2-O5-N6-C7 -178°; N6-C7-C8-C9 -149°  0.008

O=C(CCl)O/N=C\[C@@H]1CO1:

conformer  shape                                                                        ΔE (eV)
1          O1-C2-C3-Cl4 0°; O1-C2-O5-N6 -180°; C2-O5-N6-C7 -178°; N6-C7-C8-C9 -134°     0.000
2          O1-C2-C3-Cl4 107°; O1-C2-O5-N6 173°; C2-O5-N6-C7 175°; N6-C7-C8-C9 -133°     0.017
3          O1-C2-C3-Cl4 -107°; O1-C2-O5-N6 -173°; C2-O5-N6-C7 -172°; N6-C7-C8-C9 -136°  0.020
4          O1-C2-C3-Cl4 -145°; O1-C2-O5-N6 -2°; C2-O5-N6-C7 176°; N6-C7-C8-C9 -139°     0.023
5          O1-C2-C3-Cl4 -10°; O1-C2-O5-N6 -4°; C2-O5-N6-C7 175°; N6-C7-C8-C9 -136°      0.045